## Calculated isomers (isolated molecules, 298.15 K)

### C13H20N2O7S2 (±0.3 kcal/mol)

isomer                                                                        ΔH relative to the lowest isomer listed (kcal/mol)
C#C[C@@H]1C[C@@](C)([C@H](C)[N+](=O)[O-])[C@@H](NO)S[C@@H]1S(=O)(=O)CC(=O)OC  2.9
C#C[C@@H]1C[C@@](C)([C@@H](C)[N+](=O)[O-])[C@H](NO)S[C@H]1S(=O)(=O)CC(=O)OC   2.4
C#C[C@@H]1C[C@@](C)([C@H](C)[N+](=O)[O-])[C@@H](NO)S[C@H]1S(=O)(=O)CC(=O)OC   0.0

### C12H11F3O2 (±0.7 kcal/mol)

isomer                                   ΔH relative to the lowest isomer listed (kcal/mol)
CC(=O)O[C@@H]1C[C@H]1c1ccc(C(F)(F)F)cc1  21.5
O=C(O)C[C@@H]1C[C@H]1c1ccc(C(F)(F)F)cc1  12.0
Cc1ccc([C@@H]2C(=O)OC[C@H]2C(F)(F)F)cc1  0.0

### C13H24N2O4 (±0.3 kcal/mol)

isomer                                             ΔH relative to the lowest isomer listed (kcal/mol)
CN[C@@H]1CCN[C@@H]2CCC[C@@](O)(C(=O)OC)O[C@@H]2C1  6.7
CN[C@@H]1CCN[C@H]2CCC[C@@](O)(C(=O)OC)O[C@H]2C1    2.8
CN[C@@H]1CCN[C@@H]2CCC[C@](O)(C(=O)OC)O[C@H]2C1    1.6
CN[C@@H]1CCN[C@@H]2CCC[C@@](O)(C(=O)OC)O[C@H]2C1   0.0

### C10H16BBrNO5PS (±0.3 kcal/mol)

isomer                                      ΔH relative to the lowest isomer listed (kcal/mol)
COC(=O)[C@@](Br)(NB(O)O)c1ccoc1[P@@](C)CSC  5.1
COC(=O)[C@@](Br)(NB(O)O)c1ccoc1[P@](C)CSC   0.0

### C7H9F2NO (±0.2 kcal/mol)

isomer                   ΔH relative to the lowest isomer listed (kcal/mol)
NC(=O)/C=C(/C(F)F)C1CC1  0.4
NC(=O)/C=C(\C(F)F)C1CC1  0.0

### C10H8N2S (±0.6 kcal/mol)

isomer                   ΔH relative to the lowest isomer listed (kcal/mol)
C(=C\c1ncsn1)/c1ccccc1   7.3
c1ccc(Sc2ccncn2)cc1      5.5
CSc1cc2cccc(C#N)c2[nH]1  0.0

### C6H6N2O4S (±0.2 kcal/mol)

isomer                                  ΔH relative to the lowest isomer listed (kcal/mol)
CS(=O)(=O)[C@@H]1C(=O)NC(=O)[C@@H]1C#N  4.6
CS(=O)(=O)[C@@H]1C(=O)NC(=O)[C@H]1C#N   0.0

### C5H4Br2FN5OS (±0.2 kcal/mol)

isomer                              ΔH relative to the lowest isomer listed (kcal/mol)
N[C@@](S)(Br)/C(=N\O)c1nc(Br)nnc1F  4.6
N[C@@](S)(Br)/C(=N/O)c1nc(Br)nnc1F  0.0